# Conformers (calculated, gas phase, atoms numbered as in the SMILES, hydrogens last, from a machine-learned potential, ±0.4 kJ/mol)

## CN(C)N[C@@H](Cc1ccccc1)C(=O)O

conformer: shape | relative energy (kJ/mol)
1: C1-N2-N4-C5 -81°; N2-N4-C5-C6 167°; N4-C5-C6-C7 -63°; C5-C6-C7-C8 105°; N4-C5-C13-O14 -140° | 0.00
2: C1-N2-N4-C5 153°; N2-N4-C5-C6 -180°; N4-C5-C6-C7 56°; C5-C6-C7-C8 84°; N4-C5-C13-O14 -153° | 6.33
3: C1-N2-N4-C5 -94°; N2-N4-C5-C6 169°; N4-C5-C6-C7 -65°; C5-C6-C7-C8 103°; N4-C5-C13-O14 -24° | 13.72
4: C1-N2-N4-C5 -157°; N2-N4-C5-C6 142°; N4-C5-C6-C7 -61°; C5-C6-C7-C8 106°; N4-C5-C13-O14 163° | 16.23
5: C1-N2-N4-C5 76°; N2-N4-C5-C6 102°; N4-C5-C6-C7 50°; C5-C6-C7-C8 79°; N4-C5-C13-O14 -173° | 16.61

## CN(C)N[C@@H](Cl)C(=O)O

1: C1-N2-N4-C5 -139°; N2-N4-C5-Cl6 -63°; N4-C5-C7-O8 135°; C5-C7-O9-H18 5° | 0.00
2: C1-N2-N4-C5 -101°; N2-N4-C5-Cl6 66°; N4-C5-C7-O8 -31°; C5-C7-O9-H18 177° | 3.38
3: C1-N2-N4-C5 -139°; N2-N4-C5-Cl6 -73°; N4-C5-C7-O8 -131°; C5-C7-O9-H18 177° | 15.87
4: C1-N2-N4-C5 77°; N2-N4-C5-Cl6 81°; N4-C5-C7-O8 130°; C5-C7-O9-H18 180° | 18.89

## CN(C)N[C@@H](O)C(=O)O

1: C1-N2-N4-C5 153°; N2-N4-C5-O6 165°; N4-C5-O6-H18 116°; N4-C5-C7-O8 -127°; C5-C7-O9-H19 -9°; hydrogen bond O6-H···O8 2.04 Å | 0.00
2: C1-N2-N4-C5 155°; N2-N4-C5-O6 79°; N4-C5-O6-H18 138°; N4-C5-C7-O8 -147°; C5-C7-O9-H19 -10°; hydrogen bond O6-H···O8 2.07 Å | 2.83
3: C1-N2-N4-C5 86°; N2-N4-C5-O6 -66°; N4-C5-O6-H18 -179°; N4-C5-C7-O8 152°; C5-C7-O9-H19 0° | 6.22
4: C1-N2-N4-C5 150°; N2-N4-C5-O6 73°; N4-C5-O6-H18 94°; N4-C5-C7-O8 -99°; C5-C7-O9-H19 -178°; hydrogen bond O6-H···O8 2.14 Å | 9.86

## CN[C@@H](B(O)O)C(=O)O

1: C1-N2-C3-B4 137°; N2-C3-B4-O5 161°; C3-B4-O5-H15 -5°; C3-B4-O6-H16 -180°; N2-C3-C7-O8 176°; hydrogen bond N2-H···O6 2.30 Å; hydrogen bond O5-H···O8 2.00 Å; hydrogen bond O9-H···N2 1.88 Å | 0.00
2: C1-N2-C3-B4 175°; N2-C3-B4-O5 -175°; C3-B4-O5-H15 -7°; C3-B4-O6-H16 10°; N2-C3-C7-O8 165°; hydrogen bond O6-H···N2 2.29 Å | 34.76
3: C1-N2-C3-B4 158°; N2-C3-B4-O5 77°; C3-B4-O5-H15 6°; C3-B4-O6-H16 -7°; N2-C3-C7-O8 158°; hydrogen bond O9-H···N2 1.92 Å | 43.68
4: C1-N2-C3-B4 -49°; N2-C3-B4-O5 119°; C3-B4-O5-H15 -180°; C3-B4-O6-H16 177°; N2-C3-C7-O8 -22° | 59.11